Geometry, computed (gas phase, Å, at the energy minimum)

24
C8H13NO2
O 0.72 0.55 -0.79
C 3.13 0.51 -1.00
H -0.35 0.13 2.98
H -3.14 -1.76 -0.65
C -2.76 -1.31 0.25
C 1.83 0.12 -1.61
C -3.38 -0.03 0.73
H 4.93 1.60 -1.14
H 3.74 1.80 -2.54
H 1.76 -0.96 -1.74
H -4.19 0.40 0.15
C -0.80 0.25 1.00
N -0.93 -0.36 2.31
C -2.01 -0.01 0.13
C 3.98 1.35 -1.59
H -0.56 -1.31 2.26
H -2.44 -2.00 1.01
H -0.70 1.33 1.12
H 1.68 0.62 -2.56
H -3.44 0.10 1.80
O 1.05 -1.23 0.54
C 0.43 -0.24 0.26
H -1.93 0.40 -0.87
H 3.37 0.05 -0.05
SMILES: C=CCOC(=O)[C@H](N)C1CC1

20
C7H8N2O2S
C 1.81 0.79 -0.73
H 1.23 0.90 1.29
C 1.09 0.19 0.47
N 1.29 -2.97 -0.92
H -3.28 0.75 -0.14
S -1.44 0.69 1.41
O -1.45 1.38 -1.77
N 0.84 1.29 -1.57
H 1.27 -1.46 1.84
C 1.51 -2.18 -0.10
H 1.06 1.79 -2.42
C 1.71 -1.14 0.91
H -3.77 0.47 1.55
H 2.78 -1.00 1.06
O 3.00 0.84 -0.91
C -0.38 0.14 0.06
H -0.67 -0.87 -0.23
H -3.09 -0.86 0.60
C -3.05 0.21 0.78
C -0.46 1.01 -1.19
SMILES: CS[C@H]1C(=O)NC(=O)[C@@H]1CC#N